# Computed geometry (isolated molecules, Å, at the energy minimum)

26
C8H12O5S
C -0.074 1.076 -2.384
S 1.587 -1.360 1.524
H -2.339 1.866 1.704
H 1.928 0.398 -1.917
H 3.308 0.223 1.203
H 2.543 -1.595 -0.616
C 2.300 0.252 1.608
C 1.531 -1.712 -0.231
H -0.504 -1.068 -0.728
C -2.448 0.794 1.580
H 1.255 -2.767 -0.262
H -1.624 0.287 2.081
O -2.896 -0.572 -0.346
C 0.888 0.184 -1.702
O -1.664 1.300 -0.582
C -2.398 0.411 0.136
C -1.538 1.047 -1.984
O 2.496 -2.290 2.121
H -2.045 1.841 -2.524
H -1.989 0.084 -2.226
O 0.233 -1.267 1.992
C 0.537 -0.843 -0.920
H 1.669 0.954 1.070
H -3.382 0.444 2.008
H 2.327 0.500 2.667
O 0.299 1.815 -3.273

Structure: CC(=O)OCC(=O)/C=C/CS(C)(=O)=O

26
C8H12O5S
C 1.281 2.124 0.685
C -0.131 0.870 -0.970
H -2.243 1.191 -0.810
H 3.328 1.597 1.016
S 2.146 0.138 2.325
H 1.366 3.000 1.315
C 0.203 2.024 -0.106
H 2.440 0.424 0.006
O -1.864 -0.282 -2.217
H -2.960 -2.449 -2.910
H 0.974 -1.491 1.096
C -2.264 -2.594 -2.089
H -0.127 -0.270 1.804
H -2.629 -3.347 -1.401
H 0.622 -1.504 2.851
O 0.602 -0.071 -1.184
H -1.538 1.701 -2.359
C 0.754 -0.883 1.968
O 3.301 -0.701 2.448
H -0.524 2.827 -0.086
H -1.311 -2.912 -2.508
C 2.367 1.114 0.840
O -2.021 -1.169 -0.160
C -2.047 -1.309 -1.355
C -1.520 0.934 -1.585
O 1.795 1.037 3.387

Structure: CC(=O)OCC(=O)/C=C\CS(C)(=O)=O

21
C8H8N2O3
H -1.022 1.258 1.379
C -0.115 0.713 1.125
H 2.183 2.600 -1.257
C -0.464 -0.622 0.509
N 0.242 2.344 -0.714
O 2.753 0.686 0.962
C -1.943 -2.060 -0.707
C -1.682 -0.822 -0.133
N -1.088 -3.084 -0.689
H 0.764 -3.718 -0.062
H -2.886 -2.239 -1.208
H -2.415 -0.030 -0.184
C 0.079 -2.880 -0.072
C 2.189 1.396 0.175
O -1.138 2.431 -0.713
H -1.313 3.078 -1.402
C 0.437 -1.682 0.535
H 1.400 -1.575 1.014
C 0.692 1.532 0.166
H 0.484 0.563 2.020
O 2.843 2.110 -0.743

Structure: O=C(O)/C(Cc1ccncc1)=N/O

21
C9H11Cl
H 3.203 0.108 0.689
H -1.436 0.550 -2.420
C -0.799 -0.262 -2.760
H -1.721 -0.068 0.471
H 1.853 1.168 2.463
C 2.124 0.067 0.641
C 0.110 -0.635 -0.487
Cl -1.610 -1.002 -4.171
H 0.029 -2.102 -2.051
H 0.142 0.149 -3.116
H -1.537 -1.699 -1.359
C 1.501 -0.581 -0.418
C -0.030 0.622 1.592
H -1.087 0.489 3.455
C -0.638 -0.027 0.519
H 2.094 -1.050 -1.193
C 1.363 0.665 1.639
C -0.857 1.231 2.689
C -0.575 -1.284 -1.660
H -1.801 1.613 2.305
H -0.326 2.050 3.171

Structure: Cc1cccc(CCCl)c1

22
C6H11N3O2
H -2.557 -0.444 1.301
N 1.873 0.416 -0.069
C 2.070 1.367 2.157
O -2.736 -0.042 -1.910
C 0.096 -0.349 -1.616
H -1.042 0.068 -3.049
H 2.664 2.119 1.644
H -3.353 -1.715 0.369
H -4.001 -0.074 0.320
C -3.088 -0.658 0.376
C -2.250 -0.366 -0.843
H 2.683 0.874 2.908
H 2.395 1.217 -0.371
H 1.544 -1.555 -0.593
N -0.901 -0.530 -0.650
C 1.523 0.313 1.232
H -0.569 -0.757 0.282
H 2.176 -0.524 -1.895
H 1.238 1.846 2.667
C 1.483 -0.572 -1.062
N -0.052 -0.040 -2.838
O 0.803 -0.593 1.641

Structure: CC(=O)NCC(=N)NC(C)=O

26
C13H11NO
N 2.562 1.226 -2.061
C -0.896 2.233 -3.029
C 0.800 -1.485 -0.095
C -0.055 -1.171 1.108
C 0.197 1.479 -2.384
C 1.519 1.856 -2.602
C -1.313 -1.745 1.264
H -1.089 0.096 -1.371
C 1.006 -0.290 -0.991
C 2.289 0.180 -1.279
C -1.632 -0.563 3.339
H -2.240 -0.328 4.200
H 1.775 -1.853 0.231
H 1.745 2.703 -3.240
H 1.380 0.174 1.969
H -3.075 -1.898 2.478
H 3.149 -0.322 -0.848
H -1.680 -2.434 0.514
O -2.069 1.969 -2.902
C -0.063 0.389 -1.558
H 0.333 -2.288 -0.666
C -0.375 0.017 3.191
H -0.572 3.080 -3.659
C -2.100 -1.444 2.373
H -0.003 0.703 3.939
C 0.405 -0.283 2.083

Structure: O=Cc1cncc(Cc2ccccc2)c1